**Conformers, calculated (isolated molecules, atoms numbered as in the SMILES, hydrogens last, from a machine-learned potential, ±0.004 eV)**

CC(=O)[C@@]1(CN)Oc2nc[nH]c2OC[C@H]1N(N)CCO:

conformer: shape | relative energy (eV)
1: C1-C2-C4-C5 -99°; C2-C4-C5-N6 61°; C4-C5-N6-H26 66°; C14-C15-N16-N17 154°; C15-N16-N17-H33 107°; hydrogen bond N17-H···O20 2.17 Å; hydrogen bond O20-H···O3 1.94 Å | 0.000
2: C1-C2-C4-C5 -101°; C2-C4-C5-N6 62°; C4-C5-N6-H26 56°; C14-C15-N16-N17 -79°; C15-N16-N17-H33 151° | 0.099
3: C1-C2-C4-C5 -98°; C2-C4-C5-N6 -76°; C4-C5-N6-H26 57°; C14-C15-N16-N17 -178°; C15-N16-N17-H33 -85°; hydrogen bond N6-H···O3 2.25 Å | 0.132
4: C1-C2-C4-C5 -110°; C2-C4-C5-N6 61°; C4-C5-N6-H26 -172°; C14-C15-N16-N17 89°; C15-N16-N17-H33 -134° | 0.201
5: C1-C2-C4-C5 -124°; C2-C4-C5-N6 67°; C4-C5-N6-H26 54°; C14-C15-N16-N17 -74°; C15-N16-N17-H33 -150° | 0.236

C#C[C@@H]1CC[C@@H]1C(N)=O:

1: C5-C6-C7-N8 173°; C6-C7-N8-H17 166° | 0.000
2: C5-C6-C7-N8 -163°; C6-C7-N8-H17 25° | 0.042
3: C5-C6-C7-N8 -59°; C6-C7-N8-H17 -173° | 0.064
4: C5-C6-C7-N8 -26°; C6-C7-N8-H17 -167° | 0.132

CS(=O)(=O)[C@@H]1C[C@@H]1[N+](=O)[O-]:

1: C1-S2-C5-C6 150°; C6-C7-N8-O9 35° | 0.000
2: C1-S2-C5-C6 -8°; C6-C7-N8-O9 164° | 0.088
3: C1-S2-C5-C6 -78°; C6-C7-N8-O9 -155° | 0.140

CS(=O)(=O)[C@@H]1C[C@H]1[N+](=O)[O-]:

1: C1-S2-C5-C6 150°; C6-C7-N8-O9 -148° | 0.000
2: C1-S2-C5-C6 -83°; C6-C7-N8-O9 -144° | 0.020